Bond strengths of COc1cc2ccc(CO)cc2o1 (calculated, gas phase, 298.15 K, from a machine-learned potential, ±0.6 kcal/mol):

{"bond": "C-O", "radicals_formed": "methyl radical ([CH3]) + [O]c1cc2ccc(CO)cc2o1", "bond_dissociation_enthalpy_kcal_per_mol": 46.3}
{"bond": "C-O", "radicals_formed": "methoxy radical (C[O]) + OCc1ccc2c[c]oc2c1", "bond_dissociation_enthalpy_kcal_per_mol": 110.6}
{"bond": "C-C", "radicals_formed": "COc1cc2cc[c]cc2o1 + [CH2]O", "bond_dissociation_enthalpy_kcal_per_mol": 99.6}
{"bond": "C-O", "radicals_formed": "[CH2]c1ccc2cc(OC)oc2c1 + hydroxyl radical ([OH])", "bond_dissociation_enthalpy_kcal_per_mol": 80.7}
{"bond": "C-H", "radicals_formed": "[CH2]Oc1cc2ccc(CO)cc2o1 + hydrogen atom ([H])", "bond_dissociation_enthalpy_kcal_per_mol": 99.5}
{"bond": "C-H", "radicals_formed": "COc1[c]c2ccc(CO)cc2o1 + hydrogen atom ([H])", "bond_dissociation_enthalpy_kcal_per_mol": 121.0}
{"bond": "C-H", "radicals_formed": "COc1cc2[c]cc(CO)cc2o1 + hydrogen atom ([H])", "bond_dissociation_enthalpy_kcal_per_mol": 113.3}
{"bond": "C-H", "radicals_formed": "COc1cc2c[c]c(CO)cc2o1 + hydrogen atom ([H])", "bond_dissociation_enthalpy_kcal_per_mol": 113.7}
{"bond": "C-H", "radicals_formed": "COc1cc2ccc([CH]O)cc2o1 + hydrogen atom ([H])", "bond_dissociation_enthalpy_kcal_per_mol": 83.0}
{"bond": "O-H", "radicals_formed": "COc1cc2ccc(C[O])cc2o1 + hydrogen atom ([H])", "bond_dissociation_enthalpy_kcal_per_mol": 104.9}
{"bond": "C-H", "radicals_formed": "COc1cc2ccc(CO)[c]c2o1 + hydrogen atom ([H])", "bond_dissociation_enthalpy_kcal_per_mol": 115.1}